**Geometry (computed, isolated molecules, Å, at the energy minimum)**

19
C6H11NO
C -0.1532 -0.0422 0.6034
H 0.9560 1.5678 1.4857
H 2.3077 0.7546 -1.7142
H -1.6602 -1.2542 -1.1551
C 0.4872 0.6280 1.7750
C 0.6581 -0.2619 -0.6253
O 1.5502 -0.1462 2.3334
H 1.2033 -1.0282 2.4841
C -1.4078 -0.5129 0.7121
H 0.3442 -0.3537 -2.8405
H -0.7767 0.7880 -1.9614
H -1.9688 -0.3453 1.6235
H -3.0655 -1.1950 -0.2434
C 0.1562 0.2426 -1.9601
H 1.1593 1.8820 -0.8619
H 1.2162 -1.1897 -0.6662
C 1.3270 0.9052 -1.2909
N -2.0648 -1.2856 -0.2335
H -0.2685 0.8466 2.5356
SMILES: N/C=C(/CO)C1CC1